**Conformers of OB(O)C=C=CCc1ccco1, calculated (gas phase, atoms numbered as in the SMILES, hydrogens last, machine-learned potential, ±0.004 eV)**

| conformer | shape | relative energy (eV) |
| --- | --- | --- |
| 1 | H13-O1-B2-O3 -1°; O1-B2-O3-H14 173°; O1-B2-C4-C5 163°; C5-C6-C7-C8 -18°; C6-C7-C8-C9 117° | 0.000 |
| 2 | H13-O1-B2-O3 179°; O1-B2-O3-H14 0°; O1-B2-C4-C5 -1°; C5-C6-C7-C8 -120°; C6-C7-C8-C9 114° | 0.076 |
| 3 | H13-O1-B2-O3 -180°; O1-B2-O3-H14 -180°; O1-B2-C4-C5 3°; C5-C6-C7-C8 114°; C6-C7-C8-C9 -105° | 0.152 |
| 4 | H13-O1-B2-O3 -180°; O1-B2-O3-H14 1°; O1-B2-C4-C5 -172°; C5-C6-C7-C8 -5°; C6-C7-C8-C9 105° | 0.176 |